Conformers, calculated (gas phase, atoms numbered as in the SMILES, hydrogens last, ±0.4 kJ/mol)

**Cc1ccc(/N=C\C=C\c2ccncc2)cc1**

conformer,shape,ΔE (kJ/mol)
1,C4-C5-N6-C7 -119°; N6-C7-C8-C9 -179°; C8-C9-C10-C11 -4°,0.0
2,C4-C5-N6-C7 -67°; N6-C7-C8-C9 180°; C8-C9-C10-C11 7°,0.0
3,C4-C5-N6-C7 60°; N6-C7-C8-C9 -176°; C8-C9-C10-C11 -175°,0.1
4,C4-C5-N6-C7 118°; N6-C7-C8-C9 180°; C8-C9-C10-C11 8°,0.2
5,C4-C5-N6-C7 90°; N6-C7-C8-C9 -179°; C8-C9-C10-C11 -177°,0.8

**ClC/C=C/C=N/Cc1ccccc1**

conformer,shape,ΔE (kJ/mol)
1,Cl1-C2-C3-C4 119°; C3-C4-C5-N6 -179°; C5-N6-C7-C8 -119°; N6-C7-C8-C9 -55°,0.0
2,Cl1-C2-C3-C4 -120°; C3-C4-C5-N6 179°; C5-N6-C7-C8 123°; N6-C7-C8-C9 -138°,0.1
3,Cl1-C2-C3-C4 -120°; C3-C4-C5-N6 179°; C5-N6-C7-C8 -121°; N6-C7-C8-C9 -49°,0.2
4,Cl1-C2-C3-C4 -119°; C3-C4-C5-N6 179°; C5-N6-C7-C8 121°; N6-C7-C8-C9 163°,0.7
5,Cl1-C2-C3-C4 0°; C3-C4-C5-N6 -180°; C5-N6-C7-C8 -123°; N6-C7-C8-C9 -47°,3.2

**ClC/C=C\C=N/Cc1ccccc1**

conformer,shape,ΔE (kJ/mol)
1,Cl1-C2-C3-C4 -110°; C3-C4-C5-N6 -171°; C5-N6-C7-C8 -81°; N6-C7-C8-C9 -33°,0.0
2,Cl1-C2-C3-C4 -120°; C3-C4-C5-N6 -175°; C5-N6-C7-C8 173°; N6-C7-C8-C9 29°,0.1
3,Cl1-C2-C3-C4 110°; C3-C4-C5-N6 177°; C5-N6-C7-C8 -78°; N6-C7-C8-C9 -37°,0.4
4,Cl1-C2-C3-C4 -111°; C3-C4-C5-N6 177°; C5-N6-C7-C8 80°; N6-C7-C8-C9 31°,0.4

**ClC/N=C/C=C\c1ccccc1**

conformer,shape,ΔE (kJ/mol)
1,Cl1-C2-N3-C4 -111°; N3-C4-C5-C6 -174°; C5-C6-C7-C8 41°,0.0
2,Cl1-C2-N3-C4 109°; N3-C4-C5-C6 172°; C5-C6-C7-C8 -42°,0.0
3,Cl1-C2-N3-C4 -113°; N3-C4-C5-C6 174°; C5-C6-C7-C8 140°,0.7
4,Cl1-C2-N3-C4 -113°; N3-C4-C5-C6 -24°; C5-C6-C7-C8 153°,18.8

**ClC/N=C\C=C/c1ccccc1**

conformer,shape,ΔE (kJ/mol)
1,Cl1-C2-N3-C4 83°; N3-C4-C5-C6 164°; C5-C6-C7-C8 -36°,0.0
2,Cl1-C2-N3-C4 -80°; N3-C4-C5-C6 -168°; C5-C6-C7-C8 -145°,0.1
3,Cl1-C2-N3-C4 142°; N3-C4-C5-C6 52°; C5-C6-C7-C8 -141°,9.2
4,Cl1-C2-N3-C4 180°; N3-C4-C5-C6 180°; C5-C6-C7-C8 -90°,13.3

**ClC/N=C/C=C/c1cccs1**

conformer,shape,ΔE (kJ/mol)
1,Cl1-C2-N3-C4 -113°; N3-C4-C5-C6 180°; C5-C6-C7-C8 -180°,0.0
2,Cl1-C2-N3-C4 -113°; N3-C4-C5-C6 180°; C5-C6-C7-C8 0°,3.9
3,Cl1-C2-N3-C4 -113°; N3-C4-C5-C6 -2°; C5-C6-C7-C8 179°,8.6
4,Cl1-C2-N3-C4 -179°; N3-C4-C5-C6 180°; C5-C6-C7-C8 180°,9.4
5,Cl1-C2-N3-C4 -179°; N3-C4-C5-C6 180°; C5-C6-C7-C8 0°,13.3

19
ClC/N=C/C=C/c1cccs1 conformer 1, 0.0 kJ/mol
Cl 3.730 0.973 3.833
C 1.955 0.760 3.835
N 1.568 -0.084 2.742
C 0.883 0.481 1.822
C 0.420 -0.255 0.666
C -0.309 0.341 -0.296
C -0.824 -0.287 -1.491
C -1.562 0.322 -2.478
C -1.923 -0.559 -3.528
C -1.453 -1.825 -3.322
S -0.576 -1.954 -1.859
H 1.709 0.279 4.776
H 1.524 1.763 3.792
H 0.618 1.544 1.873
H 0.691 -1.302 0.614
H -0.548 1.395 -0.193
H -1.828 1.368 -2.441
H -2.498 -0.270 -4.393
H -1.576 -2.689 -3.953

19
ClC/N=C/C=C/c1cccs1 conformer 2, 3.9 kJ/mol
Cl -0.742 1.518 5.103
C 0.278 2.108 3.759
N -0.312 1.737 2.505
C 0.348 0.888 1.813
C -0.128 0.430 0.526
C 0.576 -0.457 -0.201
C 0.189 -0.973 -1.498
C -0.925 -0.701 -2.258
C -0.940 -1.407 -3.485
C 0.160 -2.207 -3.644
S 1.210 -2.101 -2.305
H 1.273 1.688 3.919
H 0.300 3.189 3.849
H 1.300 0.475 2.165
H -1.071 0.835 0.184
H 1.515 -0.822 0.204
H -1.703 -0.023 -1.945
H -1.728 -1.329 -4.217
H 0.401 -2.847 -4.475

19
ClC/N=C/C=C/c1cccs1 conformer 3, 8.6 kJ/mol
Cl 0.623 0.269 -5.000
C 1.297 1.286 -3.692
N 0.938 0.736 -2.418
C 0.141 1.443 -1.713
C -0.319 1.027 -0.393
C 0.032 -0.148 0.160
C -0.379 -0.629 1.457
C -0.036 -1.836 2.021
C -0.592 -2.027 3.310
C -1.350 -0.963 3.708
S -1.393 0.272 2.524
H 0.916 2.295 -3.858
H 2.375 1.258 -3.815
H -0.233 2.404 -2.081
H -0.973 1.712 0.133
H 0.683 -0.803 -0.407
H 0.595 -2.551 1.515
H -0.439 -2.908 3.914
H -1.886 -0.838 4.634

19
ClC/N=C/C=C/c1cccs1 conformer 4, 9.4 kJ/mol
Cl -2.630 -4.543 2.466
C -1.130 -3.746 1.934
N -1.418 -2.462 1.347
C -0.405 -1.815 0.917
C -0.550 -0.511 0.307
C 0.516 0.175 -0.144
C 0.496 1.477 -0.768
C 1.589 2.177 -1.222
C 1.252 3.431 -1.790
C -0.094 3.665 -1.759
S -0.954 2.370 -1.043
H -0.663 -4.420 1.219
H -0.505 -3.650 2.819
H 0.617 -2.210 0.987
H -1.558 -0.119 0.235
H 1.502 -0.268 -0.043
H 2.596 1.794 -1.144
H 1.967 4.125 -2.201
H -0.626 4.529 -2.118